Calculated conformers of O=C[C@H]1CC[C@H]2C[C@H](F)NC[C@@H]2CN[C@H]1/C=N\c1nccnn1 (isolated molecules, atoms numbered as in the SMILES, hydrogens last, ±0.004 eV):

conformer,shape,relative energy (eV)
1,O1-C2-C3-C4 -135°; N14-C15-C16-N17 -93°; C16-N17-C18-N19 -125°; hydrogen bond N14-H···N23 2.25 Å,0.000
2,O1-C2-C3-C4 -133°; N14-C15-C16-N17 -94°; C16-N17-C18-N19 -130°,0.005
3,O1-C2-C3-C4 -7°; N14-C15-C16-N17 -136°; C16-N17-C18-N19 124°,0.013
4,O1-C2-C3-C4 -2°; N14-C15-C16-N17 -152°; C16-N17-C18-N19 -110°,0.031
5,O1-C2-C3-C4 140°; N14-C15-C16-N17 -99°; C16-N17-C18-N19 -125°,0.040